Computed hydrogenation of the C=O bond with [H][H] by substituent (isolated molecules, 298.15 K, from a machine-learned potential, ±0.6 kcal/mol)

substituent	molecule	product	reaction enthalpy (kcal/mol)
nitro	CC#CCC(=O)C(O)[N+](=O)[O-]	CC#CCC(O)C(O)[N+](=O)[O-]	-20.9
fluoro	CC#CCC(=O)C(O)F	CC#CCC(O)C(O)F	-20.4
hydroxy	CC#CCC(=O)C(O)O	CC#CCC(O)C(O)O	-19.9
ethynyl	C#CC(O)C(=O)CC#CC	C#CC(O)C(O)CC#CC	-17.9
phenyl	CC#CCC(=O)C(O)c1ccccc1	CC#CCC(O)C(O)c1ccccc1	-16.9
4-methylphenyl	CC#CCC(=O)C(O)c1ccc(C)cc1	CC#CCC(O)C(O)c1ccc(C)cc1	-16.9
H	CC#CCC(=O)CO	CC#CCC(O)CO	-16.1